**Deprotonation enthalpies (computed, gas phase, 298.15 K, ±0.02 eV)**

CCNCO:

| ion formed | atom | deprotonation enthalpy (eV) |
| --- | --- | --- |
| CCNC[O-] | O | 16.154 |
| CC[N-]CO | N | 16.515 |

ON=C(CF)c1ccc(Cl)cc1:

| ion formed | atom | deprotonation enthalpy (eV) |
| --- | --- | --- |
| [O-]N=C(CF)c1ccc(Cl)cc1 | O | 14.803 |

COc1cc(C)c(S)c(OC(C)CCO)c1:

| ion formed | atom | deprotonation enthalpy (eV) |
| --- | --- | --- |
| COc1cc(C)c([S-])c(OC(C)CCO)c1 | S | 14.587 |